Calculated deprotonation enthalpies (isolated molecules, 298.15 K, machine-learned potential, ±2 kJ/mol)

**CC(=O)C1CCN=N1**

ion formed,atom,deprotonation enthalpy (kJ/mol)
CC(=O)[C-]1CCN=N1,C,1433
[CH2-]C(=O)C1CCN=N1,C,1500

**C=CC(C)NC=CCO**

ion formed,atom,deprotonation enthalpy (kJ/mol)
C=CC(C)[N-]C=CCO,N,1506
C=CC(C)NC=CC[O-],O,1531